Calculated deprotonation enthalpies (isolated molecules, 298.15 K, ±2 kJ/mol)

CNC(O)C(C)C1CC1

ion formed	atom	deprotonation enthalpy (kJ/mol)
CNC([O-])C(C)C1CC1	O	1538.7
C[N-]C(O)C(C)C1CC1	N	1586.0

CC(=O)Nc1cccc(NC(=O)CC(N)=O)c1

ion formed	atom	deprotonation enthalpy (kJ/mol)
CC(=O)[N-]c1cccc(NC(=O)CC(N)=O)c1	N	1398.4
CC(=O)Nc1cccc([N-]C(=O)CC(N)=O)c1	N	1402.9
CC(=O)Nc1cccc(NC(=O)[CH-]C(N)=O)c1	C	1411.3
CC(=O)Nc1cccc(NC(=O)CC([NH-])=O)c1	N	1421.8
[CH2-]C(=O)Nc1cccc(NC(=O)CC(N)=O)c1	C	1510.6